## Bonds broken and formed (calculated, gas phase, 298.15 K, bond dissociation enthalpies in kJ/mol, from a machine-learned potential, ±2 kJ/mol)

NC(=O)c1cccc(C(=O)O)n1 + S -> NC(=O)c1cccc(S)n1 + O=CO: ΔH 34 kJ/mol
  broken: C-C in NC(=O)c1cccc(C(=O)O)n1 422, S-H in S 380
  formed: C-S in NC(=O)c1cccc(S)n1 356, C-H in O=CO 412

NC(=O)c1cccc(C(N)=O)n1 + ClCl -> Cl + NC(=O)c1ccc(Cl)c(C(N)=O)n1: ΔH -92 kJ/mol
  broken: H-C in NC(=O)c1cccc(C(N)=O)n1 486, Cl-Cl in ClCl 242
  formed: H-Cl in Cl 431, C-Cl in NC(=O)c1ccc(Cl)c(C(N)=O)n1 389

NC(=O)c1cccc(S)n1 + ClCl -> Sc1cccc(Cl)n1 + NC(=O)Cl: ΔH -83 kJ/mol
  broken: C-C in NC(=O)c1cccc(S)n1 418, Cl-Cl in ClCl 242
  formed: C-Cl in Sc1cccc(Cl)n1 390, C-Cl in NC(=O)Cl 353

NCc1cccc(C(=O)O)n1 + ClCl -> NCc1cc(Cl)cc(C(=O)O)n1 + Cl: ΔH -120 kJ/mol
  broken: C-H in NCc1cccc(C(=O)O)n1 470, Cl-Cl in ClCl 242
  formed: C-Cl in NCc1cc(Cl)cc(C(=O)O)n1 401, H-Cl in Cl 431